Electron affinities of radicals, calculated (isolated molecules, 298.15 K, ±1.9 kJ/mol)

radical: anion | electron affinity (kJ/mol)
COC1CC1B([O])O: COC1CC1B([O-])O | 301
COC1C[C]1C(N)=O: COC1C[C-]1C(N)=O | 180
COC1CC1C([NH])=O: COC1CC1C([NH-])=O | 283
COC1CC1C=N[O]: COC1CC1C=N[O-] | 162